**Calculated bonds broken and formed (isolated molecules, 298.15 K, bond dissociation enthalpies in kJ/mol, ±2 kJ/mol)**

C=CCCC(C)Cl + hydrogen, [H][H] → methane, C + C=CCCCCl; broken C-C in C=CCCC(C)Cl 373.7, H-H in hydrogen, [H][H] 435.4; formed C-H in methane, C 438.0, C-H in C=CCCCCl 410.2; ΔH 809.1 - 848.2 = -39.1 kJ/mol

C=CCCC(Cl)Cc1ccccc1 + chlorine, ClCl → C=CCCl + ClCC(Cl)Cc1ccccc1; broken C-C in C=CCCC(Cl)Cc1ccccc1 317.3, Cl-Cl in chlorine, ClCl 242.0; formed C-Cl in C=CCCl 290.4, C-Cl in ClCC(Cl)Cc1ccccc1 353.3; ΔH 559.3 - 643.7 = -84.4 kJ/mol